# Computed vibrations of O=C(Cc1ccncc1)[C@@H]1C[C@@H](OC(F)(F)F)[C@H]2CNC[C@@H]21, C15H17F3N2O2 (isolated molecules, harmonic)

Harmonic vibrations (cm^-1): 16, 22, 27, 41, 44, 56, 94, 104, 112, 143, 169, 196, 208, 218, 292, 325, 350, 375, 384, 425, 446, 460, 487, 527, 555, 580, 590, 611, 625, 659, 668, 678, 715, 742, 758, 778, 808, 821, 848, 871, 886, 889, 921, 926, 955, 963, 979, 982, 1003, 1006, 1008, 1033, 1056, 1075, 1084, 1093, 1102, 1121, 1133, 1140, 1149, 1182, 1183, 1214, 1222, 1228, 1238, 1245, 1255, 1263, 1268, 1293, 1300, 1301, 1317, 1324, 1338, 1345, 1370, 1375, 1384, 1416, 1418, 1428, 1446, 1450, 1471, 1479, 1521, 1530, 1531, 1611, 1644, 1765, 3014, 3022, 3039, 3044, 3060, 3072, 3080, 3090, 3098, 3119, 3125, 3138, 3170, 3175, 3188, 3196, 3578
Zero-point energy: 8.487 eV
Entropy at 298.15 K (vibrations below 60 cm^-1 counted as 60): 601.9 J/(mol K)
Rotational constants (GHz): 0.526, 0.135, 0.120